## Computed reaction energies (gas phase, 298.15 K, ±0.5 to 1 kcal/mol)

reaction: heat of reaction (kcal/mol) | ΔG (kcal/mol)
- C=CC(=O)Cc1ccc(N)cc1 + ClCl -> C=CC(=O)C(Cl)c1ccc(N)cc1 + Cl: -27.5 | -27.1
- C=CC(=O)Cc1ccc(N)cc1 + C -> C=CC + Nc1ccc(CC=O)cc1: 9.4 | 6.7
- C=CC(=O)Cc1ccc(N)cc1 + O -> CC(O)C(=O)Cc1ccc(N)cc1: -13.2 | -1.9
- C=CC(=O)Cc1ccc(N)cc1 + CO -> C=CC(O)(Cc1ccc(N)cc1)OC: -9.3 | 3.7
- C=CC(=O)Cc1ccc(N)cc1 + O[N+](=O)[O-] -> C=CC(=O)Cc1ccc(N)c([N+](=O)[O-])c1 + O: -32.6 | -30.8
- C=CC(=O)Cc1ccc(N)cc1 + BrBr -> Nc1ccc(CC(=O)C(Br)CBr)cc1: -28.0 | -16.0
- C=CC(=O)Cc1ccc(N)cc1 + C=CC=C -> Nc1ccc(CC(=O)C2CC=CCC2)cc1: -39.7 | -24.7
- C=CC(=O)Cc1ccc(N)cc1 + [H][H] -> CCC(=O)Cc1ccc(N)cc1: -30.8 | -22.6
- C=CC(=O)Cc1ccc(OC)cc1 + C#N -> C=CC(O)(C#N)Cc1ccc(OC)cc1: -10.9 | 0.7
- C=CC(=O)Cc1ccc(OC)cc1 + O -> COc1ccc(CC(=O)CCO)cc1: -11.0 | 0.4
- C=CC(=O)Cc1ccc(OC)cc1 + [H][H] -> CCC(=O)Cc1ccc(OC)cc1: -30.8 | -22.6
- C=CC(=O)Cc1ccc(OC)cc1 + O -> COc1ccc(CC(=O)C(C)O)cc1: -13.1 | -1.7
- C=CC(=O)Cc1ccc(OC)cc1 + [H][H] -> C=CC(O)Cc1ccc(OC)cc1: -14.0 | -5.0
- C=CC(=O)Cc1ccc(OC)cc1 + C=CC=C -> COc1ccc(CC(=O)C2CC=CCC2)cc1: -39.6 | -24.5
- C=CC(=O)Cc1ccc(OC)cc1 + ClCl -> C=CC(=O)Cc1ccc(OCCl)cc1 + Cl: -30.1 | -29.2
- C=CC(=O)Cc1ccc(OC)cc1 + O[N+](=O)[O-] -> C=CC(=O)Cc1ccc(OC)cc1[N+](=O)[O-] + O: -29.5 | -27.5
- C=CC(=O)Cc1ccco1 + NO -> C=CC(Cc1ccco1)=NO + O: -12.7 | -10.8
- C=CC(=O)Cc1ccco1 + Cl -> O=C(CCCl)Cc1ccco1: -14.9 | -4.7
- C=CC(=O)Cc1ccco1 + Br -> O=C(CCBr)Cc1ccco1: -17.0 | -6.8
- C=CC(=O)Cc1ccco1 + [H][H] -> C=CC(O)Cc1ccco1: -14.7 | -5.7
- C=CC(=O)Cc1ccco1 + Cl -> CC(Cl)C(=O)Cc1ccco1: -15.5 | -4.9
- C=CC(=O)Cc1ccco1 + C -> C=CC=O + CCc1ccco1: 6.7 | 4.4
- C=CC(=O)Cc1ccco1 + O[N+](=O)[O-] -> C=CC(=O)Cc1cc([N+](=O)[O-])co1 + O: -27.0 | -25.8
- C=CC(=O)Cc1ccco1 + C=CC=C -> O=C(Cc1ccco1)C1CC=CCC1: -39.9 | -25.1
- C=CCC(=O)CC(C)C + [H][H] -> C=CCC(O)CC(C)C: -13.7 | -4.6
- C=CCC(=O)CC(C)C + Br -> CC(C)CC(=O)CC(C)Br: -20.0 | -8.7
- C=CCC(=O)CC(C)C + Cl -> CC(C)CC(=O)CCCCl: -16.3 | -5.0
- C=CCC(=O)CC(C)C + C#N -> C=CCC(O)(C#N)CC(C)C: -11.3 | 0.5
- C=CCC(=O)CC(C)C + BrBr -> CC(C)CC(=O)CC(Br)CBr: -29.8 | -17.7
- C=CCC(=O)CC(C)C + C -> C=CC + CC(=O)CC(C)C: 1.7 | -0.7
- C=CCC(=O)CC(C)C + ClCl -> C=CCC(=O)CC(C)(C)Cl + Cl: -32.4 | -31.2
- C=CCC(=O)CC(C)C + CO -> C=CCC(O)(CC(C)C)OC: -7.7 | 6.2
- C=CCC(=O)CC1CO1 + ClCl -> C=CCC(=O)C(Cl)C1CO1 + Cl: -27.2 | -26.3
- C=CCC(=O)CC1CO1 + Br -> O=C(CCCBr)CC1CO1: -18.8 | -7.3
- C=CCC(=O)CC1CO1 + ClCl -> C=CCC(=O)CC1OC1Cl + Cl: -31.0 | -30.2
- C=CCC(=O)CC1CO1 + [H][H] -> CCCC(=O)CC1CO1: -31.1 | -22.3
- C=CCC(=O)CC1CO1 + C -> C=CCC=O + CCC1CO1: 9.1 | 6.6
- C=CCC(=O)CC1CO1 + CN -> C=CCC(CC1CO1)=NC + O: -0.9 | 0.3
- C=CCC(=O)CC1CO1 + BrBr -> O=C(CC(Br)CBr)CC1CO1: -30.0 | -18.2
- C=CCC(=O)CC1CO1 + Br -> CC(Br)CC(=O)CC1CO1: -19.8 | -8.8
- C=CCC(=O)CS + O -> O=C(CS)CCCO: -9.7 | 2.5
- C=CCC(=O)CS + BrBr -> O=C(CS)CC(Br)CBr: -29.1 | -16.9
- C=CCC(=O)CS + C#N -> C=CCC(O)(C#N)CS: -14.0 | -1.9
- C=CCC(=O)CS + O -> CC(O)CC(=O)CS: -14.4 | -2.2
- C=CCC(=O)CS + Cl -> O=C(CS)CCCCl: -16.0 | -5.1
- C=CCC(=O)CS + CO -> C=CCC(O)(CS)OC: -12.7 | 1.1
- C=CCC(=O)CS + CN -> C=CCC(CS)=NC + O: -1.7 | -0.4
- C=CCC(=O)CS + ClCl -> C=CCC(=O)C(S)Cl + Cl: -26.3 | -25.3
- C=CCC(=O)Cc1ccc(N)cc1 + O[N+](=O)[O-] -> C=CCC(=O)Cc1ccc(N)c([N+](=O)[O-])c1 + O: -32.5 | -30.5
- C=CCC(=O)Cc1ccc(N)cc1 + O -> Nc1ccc(CC(=O)CCCO)cc1: -11.0 | 1.5
- C=CCC(=O)Cc1ccc(N)cc1 + CN -> C=CCC(Cc1ccc(N)cc1)=NC + O: -0.9 | 0.6
- C=CCC(=O)Cc1ccc(N)cc1 + C -> C=CCC + Nc1ccc(CC=O)cc1: 9.6 | 7.0
- C=CCC(=O)Cc1ccc(N)cc1 + O -> C=CCC(O)(O)Cc1ccc(N)cc1: -7.6 | 4.4
- C=CCC(=O)Cc1ccc(N)cc1 + [H][H] -> CCCC(=O)Cc1ccc(N)cc1: -31.3 | -22.3
- C=CCC(=O)Cc1ccc(N)cc1 + BrBr -> Nc1ccc(CC(=O)CC(Br)CBr)cc1: -29.5 | -17.0
- C=CCC(=O)Cc1ccc(N)cc1 + CO -> C=CCC(O)(Cc1ccc(N)cc1)OC: -11.0 | 2.8
- C=CCC(=O)Cc1ccccc1 + [H][H] -> C=CCC(O)Cc1ccccc1: -16.2 | -7.1
- C=CCC(=O)Cc1ccccc1 + Cl -> CC(Cl)CC(=O)Cc1ccccc1: -18.0 | -6.8
- C=CCC(=O)Cc1ccccc1 + O -> C=CCC(O)(O)Cc1ccccc1: -8.4 | 3.8
- C=CCC(=O)Cc1ccccc1 + BrBr -> O=C(Cc1ccccc1)CC(Br)CBr: -30.4 | -17.6
- C=CCC(=O)Cc1ccccc1 + O[N+](=O)[O-] -> C=CCC(=O)Cc1cccc([N+](=O)[O-])c1 + O: -30.4 | -28.7
- C=CCC(=O)Cc1ccccc1 + O -> CC(O)CC(=O)Cc1ccccc1: -14.7 | -2.4
- C=CCC(=O)Cc1ccccc1 + Br -> CC(Br)CC(=O)Cc1ccccc1: -20.4 | -8.9
- C=CCC(=O)Cc1ccccc1 + Cl -> O=C(CCCCl)Cc1ccccc1: -17.1 | -5.5
- C=CCC(=O)Oc1ccccc1 + O -> C=CCC(=O)O + Oc1ccccc1: -2.0 | -3.4
- C=CCC(=O)Oc1ccccc1 + ClCl -> C=CCC(=O)Oc1ccc(Cl)cc1 + Cl: -28.9 | -28.3
- C=CCC(=O)Oc1ccccc1 + Cl -> CC(Cl)CC(=O)Oc1ccccc1: -17.9 | -6.6
- C=CCC(=O)Oc1ccccc1 + ClCl -> C=CCC(=O)Oc1cccc(Cl)c1 + Cl: -28.9 | -28.2
- C=CCC(=O)Oc1ccccc1 + O[N+](=O)[O-] -> C=CCC(=O)Oc1ccc([N+](=O)[O-])cc1 + O: -30.2 | -28.6
- C=CCC(=O)Oc1ccccc1 + Br -> O=C(CCCBr)Oc1ccccc1: -18.7 | -7.3
- C=CCC(=O)Oc1ccccc1 + [H][H] -> CCCC(=O)Oc1ccccc1: -31.3 | -22.3
- C=CCC(=O)Oc1ccccc1 + O[N+](=O)[O-] -> C=CCC(=O)Oc1cccc([N+](=O)[O-])c1 + O: -29.8 | -28.1
- C=CCCC(=O)F + ClCl -> C=CC(Cl)CC(=O)F + Cl: -28.2 | -27.7
- C=CCCC(=O)F + Br -> O=C(F)CCCCBr: -17.4 | -6.5
- C=CCCC(=O)F + O -> O=C(F)CCCCO: -8.5 | 2.5
- C=CCCC(=O)F + BrBr -> O=C(F)CCC(Br)CBr: -29.9 | -18.1
- C=CCCC(=O)F + Br -> CC(Br)CCC(=O)F: -20.5 | -9.3
- C=CCCC(=O)F + Cl -> CC(Cl)CCC(=O)F: -18.7 | -7.7
- C=CCCC(=O)F + ClCl -> C=CCC(Cl)C(=O)F + Cl: -24.4 | -23.9
- C=CCCC(=O)F + O -> CC(O)CCC(=O)F: -13.6 | -2.3
- CC#CC(=O)Cc1ccc(C(F)(F)F)cc1 + C#N -> CC#CC(O)(C#N)Cc1ccc(C(F)(F)F)cc1: -8.5 | 2.9
- CC#CC(=O)Cc1ccc(C(F)(F)F)cc1 + ClCl -> CC#CC(=O)Cc1ccc(C(F)(F)F)c(Cl)c1 + Cl: -26.4 | -25.4
- CC#CC(=O)Cc1ccc(C(F)(F)F)cc1 + CN -> CC#CC(Cc1ccc(C(F)(F)F)cc1)=NC + O: -5.9 | -4.6
- CC#CC(=O)Cc1ccc(C(F)(F)F)cc1 + ClCl -> CC#CC(=O)Cc1ccc(C(F)(F)F)cc1Cl + Cl: -28.8 | -27.9
- CC#CC(=O)Cc1ccc(C(F)(F)F)cc1 + O -> CC#CC(O)(O)Cc1ccc(C(F)(F)F)cc1: -4.4 | 7.5
- CC#CC(=O)Cc1ccc(C(F)(F)F)cc1 + O[N+](=O)[O-] -> CC#CC(=O)Cc1ccc(C(F)(F)F)c([N+](=O)[O-])c1 + O: -23.1 | -20.9
- CC#CC(=O)Cc1ccc(C(F)(F)F)cc1 + C -> CC#CC=O + CCc1ccc(C(F)(F)F)cc1: 9.4 | 6.5
- CC#CC(=O)Cc1ccc(C(F)(F)F)cc1 + ClCl -> CC#CC(=O)C(Cl)c1ccc(C(F)(F)F)cc1 + Cl: -26.0 | -25.3
- CC#CCC(=O)F + ClCl -> O=C(F)CC#CCCl + Cl: -24.2 | -23.4
- CC#CCC(=O)F + C -> CC#CCC + O=CF: 7.1 | 5.4
- CC#CCC(=O)F + [H][H] -> CC=CCC(=O)F: -41.5 | -32.0
- CC#CCC(=O)F + C -> C#CC + CCC(=O)F: 1.6 | 1.5
- CC#CCC(=O)F + ClCl -> CC#CC(Cl)C(=O)F + Cl: -22.1 | -21.6